Reaction energies, computed (isolated molecules, 298.15 K, from a machine-learned potential, ±0.7 kcal/mol)

reaction: heat of reaction (kcal/mol)
CC#N (acetonitrile) + Cc1ccc(C(F)(F)F)[nH]1 → N#CCc1ccc(C(F)(F)F)[nH]1 + C (methane): 0.7
CNC(=O)n1cnnc1 + O (water) → O=C(O)n1cnnc1 + CN (methylamine): 7.4